Electron affinities of radicals, computed (isolated molecules, 298.15 K, ±0.5 kcal/mol)

radical,anion,electron affinity (kcal/mol)
FC(F)(F)c1ccc(CC[S])cc1,FC(F)(F)c1ccc(CC[S-])cc1,55.1
FC(F)CC[S],FC(F)CC[S-],55.4